Conformers, computed (gas phase, atoms numbered as in the SMILES, hydrogens last, ±0.004 eV):

CC(=O)c1[nH]nnc1[N+](=O)[O-]

conformer: shape | relative energy (eV)
1: C1-C2-C4-N5 -174°; N7-C8-N9-O10 -159° | 0.000
2: C1-C2-C4-N5 -15°; N7-C8-N9-O10 127° | 0.275

CN(C)[C@@H]1C[C@@H](Br)CCC1=O

conformer: shape; relative energy (eV)
1: C1-N2-C4-C5 -165°; 0.000
2: C1-N2-C4-C5 54°; 0.046
3: C1-N2-C4-C5 -179°; 0.141
4: C1-N2-C4-C5 -161°; 0.181
5: C1-N2-C4-C5 -72°; 0.217

O=C(/C=C\CCl)C[N+](=O)[O-]

conformer: shape | relative energy (eV)
1: O1-C2-C3-C4 6°; C3-C4-C5-Cl6 173°; O1-C2-C7-N8 -163°; C2-C7-N8-O9 79° | 0.000
2: O1-C2-C3-C4 3°; C3-C4-C5-Cl6 176°; O1-C2-C7-N8 -173°; C2-C7-N8-O9 84° | 0.000
3: O1-C2-C3-C4 15°; C3-C4-C5-Cl6 155°; O1-C2-C7-N8 -166°; C2-C7-N8-O9 81° | 0.002
4: O1-C2-C3-C4 17°; C3-C4-C5-Cl6 139°; O1-C2-C7-N8 1°; C2-C7-N8-O9 -89° | 0.012

C=CCS(=O)(=O)NCC(=O)O

1: C1-C2-C3-S4 -111°; C2-C3-S4-O5 176°; C3-S4-N7-C8 -100°; S4-N7-C8-C9 -138°; N7-C8-C9-O10 4° | 0.000
2: C1-C2-C3-S4 114°; C2-C3-S4-O5 -70°; C3-S4-N7-C8 -70°; S4-N7-C8-C9 97°; N7-C8-C9-O10 3° | 0.051
3: C1-C2-C3-S4 100°; C2-C3-S4-O5 165°; C3-S4-N7-C8 -104°; S4-N7-C8-C9 -88°; N7-C8-C9-O10 -13° | 0.057
4: C1-C2-C3-S4 -118°; C2-C3-S4-O5 -46°; C3-S4-N7-C8 103°; S4-N7-C8-C9 86°; N7-C8-C9-O10 14° | 0.057
5: C1-C2-C3-S4 114°; C2-C3-S4-O5 66°; C3-S4-N7-C8 112°; S4-N7-C8-C9 -78°; N7-C8-C9-O10 -1° | 0.067